Bond strengths, computed (isolated molecules, 298.15 K, some bonds left out, ±0.5 kcal/mol)

**CN=C(C#N)Cc1cccs1**

bond,radicals formed,bond dissociation enthalpy (kcal/mol)
C-C,CN=[C]C#N + [CH2]c1cccs1,74.5
C-H,CN=C(C#N)[CH]c1cccs1 + [H],76.9
C-N,[CH3] + [N]=C(C#N)Cc1cccs1,79.4
C-H,[CH2]N=C(C#N)Cc1cccs1 + [H],85.6
C-C,[CH2]C(C#N)=NC + [c]1cccs1,97.1
C-H,CN=C(C#N)Cc1c[c]cs1 + [H],115.7
C-H,CN=C(C#N)Cc1[c]ccs1 + [H],115.8
C-C,CN=[C]Cc1cccs1 + [C]#N,116.7
C-H,CN=C(C#N)Cc1cc[c]s1 + [H],117.7

**CN=C(C)Br**

bond,radicals formed,bond dissociation enthalpy (kcal/mol)
C-Br,C[C]=NC + [Br],73.0
C-N,[CH3] + CC(=[N])Br,78.1
C-H,[CH2]N=C(C)Br + [H],89.5
C-C,CN=[C]Br + [CH3],92.6
C-H,[CH2]C(Br)=NC + [H],94.0

**CN=C(C)C(=O)OC**

bond,radicals formed,bond dissociation enthalpy (kcal/mol)
C-N,[CH3] + COC(=O)C(C)=[N],72.8
C-H,[CH2]N=C(C)C(=O)OC + [H],84.7
C-C,C[C]=NC + CO[C]=O,86.1
C-C,CN=[C]C(=O)OC + [CH3],88.0
C-H,[CH2]C(=NC)C(=O)OC + [H],91.0
C-O,CN=C(C)[C]=O + C[O],96.7
C-H,[CH2]OC(=O)C(C)=NC + [H],99.1

**CN=C(C)C(C)(C)C**

bond,radicals formed,bond dissociation enthalpy (kcal/mol)
C-N,[CH3] + CC(=[N])C(C)(C)C,71.5
C-C,CN=C(C)[C](C)C + [CH3],76.3
C-C,C[C]=NC + C[C](C)C,82.3
C-C,CN=[C]C(C)(C)C + [CH3],85.7
C-H,[CH2]N=C(C)C(C)(C)C + [H],87.8
C-H,[CH2]C(=NC)C(C)(C)C + [H],92.2
C-H,[CH2]C(C)(C)C(C)=NC + [H],101.7

**CN=C(C)C(F)(F)F**

bond,radicals formed,bond dissociation enthalpy (kcal/mol)
C-N,[CH3] + CC(=[N])C(F)(F)F,75.3
C-H,[CH2]N=C(C)C(F)(F)F + [H],87.5
C-C,CN=[C]C(F)(F)F + [CH3],91.1
C-C,C[C]=NC + F[C](F)F,91.5
C-H,[CH2]C(=NC)C(F)(F)F + [H],92.6
C-F,CN=C(C)[C](F)F + [F],119.1

**CN=C(C)C(N)=O**

bond,radicals formed,bond dissociation enthalpy (kcal/mol)
C-N,[CH3] + CC(=[N])C(N)=O,74.6
C-H,[CH2]N=C(C)C(N)=O + [H],85.4
C-C,C[C]=NC + N[C]=O,86.4
C-H,[CH2]C(=NC)C(N)=O + [H],91.1
C-C,CN=[C]C(N)=O + [CH3],93.3
C-N,CN=C(C)[C]=O + [NH2],101.7
N-H,CN=C(C)C([NH])=O + [H],115.7

**CN=C(C)C1CC1**

bond,radicals formed,bond dissociation enthalpy (kcal/mol)
C-N,[CH3] + CC(=[N])C1CC1,73.0
C-H,[CH2]N=C(C)C1CC1 + [H],86.2
C-C,CN=[C]C1CC1 + [CH3],86.6
C-H,[CH2]C(=NC)C1CC1 + [H],91.0
C-C,C[C]=NC + [CH]1CC1,96.3
C-H,CN=C(C)[C]1CC1 + [H],99.7
C-H,CN=C(C)C1[CH]C1 + [H],108.8